**Bond lengths and angles of Nc1ccnc2ncnc(C(F)F)c12, calculated (gas phase, atoms numbered as in the SMILES, hydrogens last)**

bond     length (Å)
N1-C2    1.361
C2:C3    1.386
C3:C4    1.393
C4:N5    1.319
N5:C6    1.348
C6:N7    1.362
N7:C8    1.302
C8:N9    1.356
N9:C10   1.314
C10-C11  1.511
C11-F12  1.353
C11-F13  1.370
C10:C14  1.425
C14:C2   1.437
C14:C6   1.430

angle       value (degrees)
N1-C2-C3    119.1
N1-C2-C14   124.3
C3-C2-C14   116.5
C2-C3-C4    120.5
C3-C4-N5    125.1
C4-N5-C6    116.0
N5-C6-N7    114.4
N5-C6-C14   124.5
N7-C6-C14   121.1
C6-N7-C8    117.3
N7-C8-N9    127.0
C8-N9-C10   116.8
N9-C10-C11  110.2
N9-C10-C14  123.0